Computed enthalpies of homolysis (isolated molecules, 298.15 K, ±0.02 eV)

**COC(=O)c1cnccc1C=O**

| bond | radicals formed | enthalpy of homolysis (eV) |
| --- | --- | --- |
| C-H | COC(=O)c1cnccc1[C]=O + [H] | 3.744 |
| C-O | [CH3] + [O]C(=O)c1cnccc1C=O | 3.850 |
| C-C | COC(=O)c1[c]ccnc1 + [CH]=O | 4.092 |
| C-H | [CH2]OC(=O)c1cnccc1C=O + [H] | 4.323 |
| C-O | C[O] + O=[C]c1cnccc1C=O | 4.324 |
| C-C | CO[C]=O + O=Cc1[c]cncc1 | 4.613 |
| C-H | COC(=O)c1cn[c]cc1C=O + [H] | 4.686 |
| C-H | COC(=O)c1[c]nccc1C=O + [H] | 4.694 |
| C-H | COC(=O)c1cnc[c]c1C=O + [H] | 5.016 |

**O=NOc1ccccc1**

| bond | radicals formed | enthalpy of homolysis (eV) |
| --- | --- | --- |
| N-O | [N]=O + [O]c1ccccc1 | 0.861 |
| C-O | [O]N=O + [c]1ccccc1 | 3.163 |
| C-H | O=NOc1c[c]ccc1 + [H] | 4.896 |
| C-H | O=NOc1cc[c]cc1 + [H] | 4.920 |
| C-H | O=NOc1[c]cccc1 + [H] | 4.944 |

**Brc1ncccn1**

| bond | radicals formed | enthalpy of homolysis (eV) |
| --- | --- | --- |
| C-Br | [Br] + [c]1ncccn1 | 3.365 |
| C-H | Brc1n[c]ccn1 + [H] | 4.661 |
| C-H | Brc1nc[c]cn1 + [H] | 4.997 |